**Calculated tautomers (gas phase, 298.15 K, ±0.3 to 0.8 kcal/mol)**

{"tautomer_a": "CC(=O)c1ccc(Cl)[nH]1", "tautomer_b": "CC(=O)C1=CCC(Cl)=N1", "delta_h_a_to_b_kcal_per_mol": 16.5, "delta_g_a_to_b_kcal_per_mol": 16.5}
{"tautomer_a": "CC(=O)c1ccc(Cl)[nH]1", "tautomer_b": "C=C(O)c1ccc(Cl)[nH]1", "delta_h_a_to_b_kcal_per_mol": 15.4, "delta_g_a_to_b_kcal_per_mol": 16.0}
{"tautomer_a": "CC(=O)c1ccc(Cl)[nH]1", "tautomer_b": "C=C(O)C1=CCC(Cl)=N1", "delta_h_a_to_b_kcal_per_mol": 26.1, "delta_g_a_to_b_kcal_per_mol": 26.8}
{"tautomer_a": "CC(=O)c1ccc(Cl)[nH]1", "tautomer_b": "CC(O)=C1C=CC(Cl)=N1", "delta_h_a_to_b_kcal_per_mol": 11.1, "delta_g_a_to_b_kcal_per_mol": 11.9}
{"tautomer_a": "C#CCC(=O)N(C)CO", "tautomer_b": "C#CC=C(O)N(C)CO", "delta_h_a_to_b_kcal_per_mol": 13.6, "delta_g_a_to_b_kcal_per_mol": 13.9}
{"tautomer_a": "CCOC1CCCCC1C(=O)O", "tautomer_b": "CCOC1CCCCC1=C(O)O", "delta_h_a_to_b_kcal_per_mol": 22.0, "delta_g_a_to_b_kcal_per_mol": 22.3}
{"tautomer_a": "NC(=O)c1ccc2nc(C=O)[nH]c2c1", "tautomer_b": "NC(=O)C1C=CC2=NC(C=O)=NC2=C1", "delta_h_a_to_b_kcal_per_mol": 39.6, "delta_g_a_to_b_kcal_per_mol": 38.9}
{"tautomer_a": "NC(=O)c1ccc2nc(C=O)[nH]c2c1", "tautomer_b": "NC(O)=c1ccc2c(c1)N=C(C=O)N=2", "delta_h_a_to_b_kcal_per_mol": 37.6, "delta_g_a_to_b_kcal_per_mol": 37.3}
{"tautomer_a": "NC(=O)c1ccc2nc(C=O)[nH]c2c1", "tautomer_b": "NC(=O)c1ccc2c(c1)=NC(=CO)N=2", "delta_h_a_to_b_kcal_per_mol": 24.1, "delta_g_a_to_b_kcal_per_mol": 24.2}
{"tautomer_a": "NC(=O)c1ccc2nc(C=O)[nH]c2c1", "tautomer_b": "NC(=O)c1ccc2c(c1)=NC(C=O)N=2", "delta_h_a_to_b_kcal_per_mol": 36.7, "delta_g_a_to_b_kcal_per_mol": 36.1}
{"tautomer_a": "CC(=O)C(=O)CS(C)=O", "tautomer_b": "C=C(O)C(O)=CS(C)=O", "delta_h_a_to_b_kcal_per_mol": 11.2, "delta_g_a_to_b_kcal_per_mol": 12.3}
{"tautomer_a": "CC(=O)C(=O)CS(C)=O", "tautomer_b": "C=C(O)C(=O)CS(C)=O", "delta_h_a_to_b_kcal_per_mol": 5.4, "delta_g_a_to_b_kcal_per_mol": 6.6}
{"tautomer_a": "CC(=O)C(=O)CS(C)=O", "tautomer_b": "CC(=O)C(O)=CS(C)=O", "delta_h_a_to_b_kcal_per_mol": 1.1, "delta_g_a_to_b_kcal_per_mol": 1.6}
{"tautomer_a": "CC(=O)OC(C)(C)CC1CC1", "tautomer_b": "C=C(O)OC(C)(C)CC1CC1", "delta_h_a_to_b_kcal_per_mol": 28.2, "delta_g_a_to_b_kcal_per_mol": 28.7}
{"tautomer_a": "COC(=O)c1ccc2nc(CO)[nH]c2c1", "tautomer_b": "COC(O)=c1ccc2c(c1)N=C(CO)N=2", "delta_h_a_to_b_kcal_per_mol": 40.4, "delta_g_a_to_b_kcal_per_mol": 40.6}
{"tautomer_a": "COC(=O)c1ccc2nc(CO)[nH]c2c1", "tautomer_b": "COC(=O)c1ccc2[nH]c(CO)nc2c1", "delta_h_a_to_b_kcal_per_mol": 0.1, "delta_g_a_to_b_kcal_per_mol": 0.1}
{"tautomer_a": "COC(=O)c1ccc2nc(CO)[nH]c2c1", "tautomer_b": "COC(=O)C1C=CC2=NC(CO)=NC2=C1", "delta_h_a_to_b_kcal_per_mol": 35.3, "delta_g_a_to_b_kcal_per_mol": 35.3}
{"tautomer_a": "COC(NC(=O)c1ccccc1)C(=O)O", "tautomer_b": "COC(N=C(O)c1ccccc1)C(=O)O", "delta_h_a_to_b_kcal_per_mol": 8.7, "delta_g_a_to_b_kcal_per_mol": 9.4}
{"tautomer_a": "COC(NC(=O)c1ccccc1)C(=O)O", "tautomer_b": "COC(N=C(O)c1ccccc1)=C(O)O", "delta_h_a_to_b_kcal_per_mol": 29.5, "delta_g_a_to_b_kcal_per_mol": 30.0}
{"tautomer_a": "COC(NC(=O)c1ccccc1)C(=O)O", "tautomer_b": "COC(NC(=O)c1ccccc1)=C(O)O", "delta_h_a_to_b_kcal_per_mol": 21.9, "delta_g_a_to_b_kcal_per_mol": 22.3}
{"tautomer_a": "Oc1nc[nH]n1", "tautomer_b": "O=c1[nH]cn[nH]1", "delta_h_a_to_b_kcal_per_mol": -7.0, "delta_g_a_to_b_kcal_per_mol": -7.2}
{"tautomer_a": "Oc1nc[nH]n1", "tautomer_b": "O=c1nc[nH][nH]1", "delta_h_a_to_b_kcal_per_mol": 8.9, "delta_g_a_to_b_kcal_per_mol": 8.9}
{"tautomer_a": "Oc1nc[nH]n1", "tautomer_b": "Oc1nnc[nH]1", "delta_h_a_to_b_kcal_per_mol": 5.9, "delta_g_a_to_b_kcal_per_mol": 5.7}
{"tautomer_a": "Oc1nc[nH]n1", "tautomer_b": "Oc1ncn[nH]1", "delta_h_a_to_b_kcal_per_mol": -0.8, "delta_g_a_to_b_kcal_per_mol": -0.8}
{"tautomer_a": "O=C(O)c1cccc(C(=O)CO)c1", "tautomer_b": "O=CC(O)c1cccc(C(=O)O)c1", "delta_h_a_to_b_kcal_per_mol": 5.3, "delta_g_a_to_b_kcal_per_mol": 5.4}
{"tautomer_a": "O=C(O)c1cccc(C(=O)CO)c1", "tautomer_b": "O=C(O)c1cccc(C(O)=CO)c1", "delta_h_a_to_b_kcal_per_mol": 9.4, "delta_g_a_to_b_kcal_per_mol": 9.0}
{"tautomer_a": "CS(=O)(=O)OCC(=O)OCC1CC1", "tautomer_b": "CS(=O)(=O)OC=C(O)OCC1CC1", "delta_h_a_to_b_kcal_per_mol": 24.5, "delta_g_a_to_b_kcal_per_mol": 24.6}
{"tautomer_a": "CC(C)n1ncc(O)c1OC(=O)n1cnc(O)n1", "tautomer_b": "CC(C)n1ncc(O)c1OC(=O)n1cnc(=O)[nH]1", "delta_h_a_to_b_kcal_per_mol": 7.1, "delta_g_a_to_b_kcal_per_mol": 6.9}